Computed enthalpies of isomers (gas phase, 298.15 K)

C13H17Cl (±0.6 kcal/mol):

isomer: relative enthalpy (kcal/mol)
CC(C)(C)C/C=C/c1ccc(Cl)cc1: 16.4
Cc1ccc([C@@H]2CC[C@H](CCl)C2)cc1: 6.0
C/C(=C/C(C)(C)C)c1ccc(Cl)cc1: 19.6
Cl[C@@H]1CCC[C@H](Cc2ccccc2)C1: 0.3
Clc1ccc(CCCC2CCC2)cc1: 28.3
Cl[C@H]1CC[C@H](Cc2ccccc2)CC1: 0.3
Cl[C@@H]1CCCC[C@@H]1Cc1ccccc1: 0.0
C/C(=C\c1ccc(Cl)cc1)C(C)(C)C: 17.8

C10H12 (±0.2 kcal/mol):

C/C=C/c1cccc(C)c1: 0.0
C/C=C\c1cccc(C)c1: 1.9